## Deprotonation enthalpies, calculated (isolated molecules, 298.15 K, ±2 kJ/mol)

### COc1cccc(C(=O)O)n1

ion formed,atom,deprotonation enthalpy (kJ/mol)
COc1cccc(C(=O)[O-])n1,O,1435

### COc1cccc(C(C)=O)n1

ion formed,atom,deprotonation enthalpy (kJ/mol)
[CH2-]C(=O)c1cccc(OC)n1,C,1514